Deprotonation enthalpies (computed, gas phase, 298.15 K, machine-learned potential, ±0.5 kcal/mol):

CC(C)C1CN(S)CCO1:

| ion formed | atom | deprotonation enthalpy (kcal/mol) |
| --- | --- | --- |
| CC(C)C1CN([S-])CCO1 | S | 350.3 |

CC(C)N1CCOC(C(=O)O)C1:

| ion formed | atom | deprotonation enthalpy (kcal/mol) |
| --- | --- | --- |
| CC(C)N1CCOC(C(=O)[O-])C1 | O | 342.5 |
| CC(C)N1CCO[C-](C(=O)O)C1 | C | 369.2 |